Tautomers, computed (isolated molecules, 298.15 K, ±1.7 kJ/mol)

tautomer A	tautomer B	ΔH (A to B) (kJ/mol)	ΔG (A to B) (kJ/mol)
COc1cn[nH]c(=S)c1	COc1cnnc(S)c1	26	24
CSC=C(O)OCCl	CSCC(=O)OCCl	-105	-105
C=C(O)OC=CCSC	CSCC=COC(C)=O	-109	-110
[N-]=[N+]=NC(=O)CC(=N)O	[N-]=[N+]=NC(=O)CC(N)=O	-54	-54
[N-]=[N+]=NC(=O)C=C(N)O	[N-]=[N+]=NC(=O)CC(N)=O	-18	-22
[N-]=[N+]=NC(O)=CC(N)=O	[N-]=[N+]=NC(=O)CC(N)=O	-74	-73
[N-]=[N+]=NC(O)=CC(=N)O	[N-]=[N+]=NC(=O)CC(N)=O	-78	-83
[O-][N+](O)=C1CCN=N1	O=[N+]([O-])C1CCN=N1	-36	-37
O=[N+]([O-])C1=CCNN1	O=[N+]([O-])C1CCN=N1	-57	-57
O=[N+]([O-])C1=NNCC1	O=[N+]([O-])C1CCN=N1	0	0
[O-][NH+](O)C1=CCN=N1	O=[N+]([O-])C1CCN=N1	-131	-129
[N-]=[N+]=CC=C(O)NCF	[N-]=[N+]=CCC(=O)NCF	-76	-78
[N-]=[N+]=CCC(O)=NCF	[N-]=[N+]=CCC(=O)NCF	-54	-55
S=C1C=NC(Br)=NC1	Sc1cnc(Br)nc1	-111	-113
CSN=C(O)O	CSNC(=O)O	-71	-71